# Calculated tautomers (gas phase, 298.15 K, ±1.4 kJ/mol)

tautomer A: tautomer B; ΔH (A to B) (kJ/mol); ΔG (A to B) (kJ/mol)
O=[N+]([O-])CC=CCc1ccccc1: [O-][N+](O)=CC=CCc1ccccc1; 27.1; 27.6
O=[N+]([O-])CC=CF: [O-][N+](O)=CC=CF; 24.6; 25.7
O=[N+]([O-])CC=CO: O=CCC=[N+]([O-])O; 27.1; 21.7
O=[N+]([O-])CC=CO: O=CCC[N+](=O)[O-]; -25.5; -28.6
O=[N+]([O-])CC=CO: [O-][N+](O)=CC=CO; 17.9; 18.4
OB(O)CC=CS: OB(O)CCC=S; 9.7; 13.5
OC=CCC(F)(F)F: O=CCCC(F)(F)F; -37.3; -37.4
OC=CCCc1ccccc1: O=CCCCc1ccccc1; -31.6; -32.8